Reaction energies, calculated (gas phase, 298.15 K, machine-learned potential, ±0.6 kcal/mol)

| reaction | type | heat of reaction (kcal/mol) |
| --- | --- | --- |
| NC(=S)CCCO + C → CCC(N)=S + CCO | exchange of groups with methane | 5.2 |
| NC(=S)CCCO + ClCl → NC(=S)CCC(O)Cl + Cl | chlorination of a saturated carbon | -34.0 |
| CCC(C)(C)CBr + N → CCC(C)(C)CN + Br | exchange of bromine for amino | 6.7 |
| CCC(C)(C)CBr + C → CC + CC(C)(C)CBr | exchange of groups with methane | 1.9 |
| C=CCC(=O)CC + C → C=C + CCC(=O)CC | exchange of groups with methane | 4.0 |
| C=CCC(=O)CC + C=CC=C → CCC(=O)CC1CC=CCC1 | Diels-Alder reaction with 1,3-butadiene | -40.6 |
| C=CC=CC#CC + C=C → CC#CC1C=CCCC1 | Diels-Alder reaction with ethylene | -35.5 |
| C=CC=CC#CC + [H][H] → C=CC=CC=CC | hydrogenation of the C#C bond to C=C | -40.7 |
| C#CC1CC1C=CC=C + C=C → C#CC1CC1C1C=CCCC1 | Diels-Alder reaction with ethylene | -39.0 |
| C#CC1CC1C=CC=C + C → C#CC1CC1C=CC + C=C | exchange of groups with methane | 9.1 |
| CCc1cc(C=O)no1 + C → C=O + CCc1cc(C)no1 | exchange of groups with methane | 9.1 |
| CCc1cc(C=O)no1 + C#N → CCc1cc(C(O)C#N)no1 | addition of hydrogen cyanide to the carbonyl group | -10.3 |